Geometry and vibrations, computed (gas phase, Å, at the energy minimum):

CC(=O)CC(=O)N(C)CC#N, C7H10N2O2

Frequencies (harmonic, cm-1): 36, 41, 59, 84, 111, 145, 149, 177, 273, 290, 336, 368, 413, 442, 493, 542, 593, 609, 702, 789, 838, 914, 919, 958, 1020, 1053, 1061, 1128, 1159, 1186, 1238, 1273, 1290, 1321, 1376, 1401, 1443, 1471, 1474, 1482, 1488, 1489, 1525, 1535, 1722, 1774, 2295, 3035, 3044, 3070, 3094, 3109, 3116, 3142, 3160, 3168, 3175
Zero-point energy: 105.2 kcal/mol
Entropy at 298.15 K (vibrations below 60 cm^-1 counted as 60): 462.6 J/(mol K)
Rotational constants (GHz): 2.421, 0.612, 0.539

21
C7H10N2O2
C 1.5237 0.5031 -2.6439
C 0.7555 -0.5635 -1.9183
O 1.1830 -1.6827 -1.7430
C -0.6122 -0.1546 -1.3854
C -0.4292 0.6882 -0.1334
O -0.4177 1.9059 -0.2005
N -0.2201 0.0192 1.0393
C -0.3241 -1.4228 1.2080
C -0.1539 0.8085 2.2494
C -1.3826 0.6691 3.0482
N -2.3492 0.5168 3.6635
H 1.4534 1.4494 -2.1082
H 2.5576 0.1994 -2.7710
H 1.0658 0.6553 -3.6225
H -1.2058 -1.0460 -1.2071
H -1.1120 0.4932 -2.1010
H 0.0006 -1.9366 0.3106
H 0.3392 -1.7193 2.0186
H -1.3411 -1.7209 1.4692
H -0.0223 1.8502 1.9690
H 0.6912 0.4883 2.8584

CC(=O)CC(=O)N(C)CC(C)=O, C8H13NO3

Frequencies (harmonic, cm-1): 42, 65, 71, 82, 91, 97, 112, 120, 146, 178, 281, 306, 377, 389, 422, 447, 469, 481, 552, 579, 633, 739, 791, 819, 828, 857, 912, 978, 993, 1042, 1052, 1076, 1134, 1152, 1185, 1208, 1239, 1285, 1289, 1315, 1378, 1398, 1404, 1437, 1452, 1465, 1472, 1476, 1482, 1487, 1494, 1498, 1534, 1725, 1763, 1786, 3042, 3044, 3047, 3049, 3081, 3109, 3113, 3118, 3120, 3144, 3166, 3168, 3175
Zero-point energy: 129.3 kcal/mol
Entropy at 298.15 K (vibrations below 60 cm^-1 counted as 60): 497.0 J/(mol K)
Rotational constants (GHz): 1.072, 0.980, 0.647

25
C8H13NO3
C -1.0335 -0.4130 2.5288
C -1.0964 -1.1043 1.1996
O -2.0778 -1.0686 0.4863
C 0.1537 -1.8507 0.7586
C 1.3526 -0.9262 0.5841
O 2.2346 -0.8917 1.4246
N 1.3981 -0.1795 -0.5581
C 2.4864 0.7744 -0.6983
C 0.2455 0.0456 -1.3905
C -0.6574 1.1723 -0.8921
C -1.8880 1.4324 -1.7105
O -0.3936 1.7774 0.1212
H -0.7296 -1.1140 3.3055
H -0.2728 0.3675 2.4827
H -1.9980 0.0254 2.7627
H 0.4459 -2.5470 1.5417
H -0.0782 -2.4012 -0.1501
H 3.3481 0.4005 -0.1576
H 2.2057 1.7465 -0.2927
H 2.7286 0.8774 -1.7548
H -0.3676 -0.8507 -1.4787
H 0.5813 0.2959 -2.3996
H -2.5817 0.6073 -1.5400
H -2.3506 2.3630 -1.3983
H -1.6552 1.4612 -2.7745

CC(=O)CC(=O)N(C)CC(C)C, C9H17NO2

Frequencies (harmonic, cm-1): 39, 47, 55, 68, 90, 135, 147, 161, 183, 221, 245, 280, 297, 324, 372, 406, 428, 441, 492, 538, 557, 611, 705, 792, 833, 837, 899, 917, 934, 962, 980, 1006, 1047, 1059, 1121, 1141, 1152, 1165, 1205, 1207, 1253, 1272, 1286, 1326, 1341, 1378, 1400, 1403, 1409, 1426, 1450, 1473, 1481, 1481, 1489, 1492, 1494, 1499, 1511, 1516, 1523, 1538, 1710, 1769, 3014, 3022, 3030, 3033, 3035, 3043, 3089, 3102, 3104, 3109, 3112, 3115, 3115, 3125, 3153, 3162, 3168
Zero-point energy: 159.5 kcal/mol
Entropy at 298.15 K (vibrations below 60 cm^-1 counted as 60): 503.6 J/(mol K)
Rotational constants (GHz): 1.993, 0.467, 0.432

29
C9H17NO2
C -2.1389 1.3860 3.2212
C -0.9128 0.5254 3.1083
O 0.0858 0.7129 3.7690
C -0.9822 -0.6033 2.0913
C -0.8748 -0.0212 0.6853
O -1.8916 0.2566 0.0637
N 0.3740 0.2024 0.2041
C 1.5907 -0.1680 0.9081
C 0.5252 0.6783 -1.1621
C 1.0087 -0.3995 -2.1308
C 0.0626 -1.5923 -2.1471
C 1.1457 0.2101 -3.5197
H -2.9240 0.8107 3.7147
H -2.5089 1.6418 2.2288
H -1.9194 2.2755 3.8025
H -1.9599 -1.0774 2.1335
H -0.2039 -1.3274 2.3130
H 1.8715 -1.2071 0.7196
H 2.3950 0.4703 0.5469
H 1.4908 -0.0076 1.9766
H -0.4450 1.0527 -1.4813
H 1.2340 1.5102 -1.1544
H 1.9972 -0.7396 -1.8053
H -0.9347 -1.2821 -2.4613
H 0.4192 -2.3565 -2.8372
H -0.0292 -2.0464 -1.1604
H 1.8140 1.0717 -3.5139
H 1.5387 -0.5175 -4.2286
H 0.1721 0.5414 -3.8845

CC(=O)CC(=O)N(C)CC(F)(F)F, C7H10F3NO2

Frequencies (harmonic, cm-1): 40, 47, 58, 67, 78, 97, 129, 149, 176, 247, 271, 325, 356, 390, 457, 477, 498, 537, 539, 550, 629, 665, 735, 797, 838, 846, 922, 951, 986, 1049, 1058, 1120, 1144, 1162, 1203, 1212, 1253, 1292, 1304, 1315, 1346, 1402, 1431, 1451, 1467, 1473, 1482, 1486, 1500, 1514, 1534, 1724, 1769, 3044, 3055, 3082, 3100, 3115, 3130, 3151, 3167, 3168, 3170
Zero-point energy: 109.7 kcal/mol
Entropy at 298.15 K (vibrations below 60 cm^-1 counted as 60): 499.7 J/(mol K)
Rotational constants (GHz): 1.226, 0.525, 0.435

23
C7H10F3NO2
C -2.3534 -0.7667 2.1363
C -0.8793 -0.6322 1.8880
O -0.0916 -1.5304 2.0939
C -0.4130 0.7018 1.3239
C -0.7241 0.7425 -0.1673
O -1.7328 1.2943 -0.5713
N 0.1206 0.0884 -1.0182
C -0.2009 0.1314 -2.4395
C 1.3564 -0.5325 -0.6139
C 2.5583 0.3713 -0.7983
F 3.6720 -0.2571 -0.4156
F 2.7178 0.7384 -2.0745
F 2.4540 1.4921 -0.0764
H -2.9120 -0.3773 1.2852
H -2.6080 -1.8034 2.3305
H -2.6212 -0.1556 2.9994
H -0.9868 1.5155 1.7591
H 0.6417 0.8360 1.5411
H 0.1599 1.0481 -2.9036
H 0.2663 -0.7200 -2.9275
H -1.2781 0.0836 -2.5569
H 1.5314 -1.4210 -1.2197
H 1.3226 -0.8474 0.4252

CC(=O)CC(=O)N(C)CCl, C6H10ClNO2

Frequencies (harmonic, cm-1): 42, 61, 72, 95, 96, 132, 147, 184, 294, 356, 401, 439, 466, 496, 548, 616, 686, 712, 780, 838, 922, 958, 996, 1045, 1057, 1117, 1159, 1174, 1225, 1281, 1292, 1318, 1346, 1401, 1436, 1458, 1473, 1482, 1494, 1510, 1526, 1533, 1734, 1772, 3044, 3045, 3091, 3114, 3116, 3123, 3157, 3169, 3185, 3201
Zero-point energy: 100.7 kcal/mol
Entropy at 298.15 K (vibrations below 60 cm^-1 counted as 60): 453.2 J/(mol K)
Rotational constants (GHz): 1.587, 0.771, 0.609

20
C6H10ClNO2
C -0.0529 1.1249 -2.6746
C -0.6244 1.2722 -1.2941
O -1.8147 1.3272 -1.0755
C 0.3853 1.3249 -0.1554
C 0.8882 -0.0818 0.1371
O 1.9312 -0.4798 -0.3449
N 0.0853 -0.8853 0.9098
C 0.6014 -2.1720 1.3506
C -1.0721 -0.4048 1.5709
Cl -0.6922 0.3336 3.1881
H 0.4238 2.0641 -2.9587
H 0.7234 0.3601 -2.6782
H -0.8399 0.8872 -3.3826
H 1.2641 1.8856 -0.4633
H -0.0694 1.7942 0.7129
H 0.8642 -2.1284 2.4079
H -0.1566 -2.9386 1.2003
H 1.4828 -2.4064 0.7665
H -1.5878 0.3548 0.9987
H -1.7398 -1.2317 1.7846

CC(=O)CC(=O)N(C)CN, C6H12N2O2

Frequencies (harmonic, cm-1): 50, 53, 73, 96, 125, 160, 172, 196, 287, 364, 367, 442, 460, 476, 514, 544, 620, 697, 773, 840, 872, 920, 923, 987, 1028, 1058, 1107, 1136, 1156, 1168, 1225, 1276, 1282, 1288, 1393, 1400, 1406, 1435, 1465, 1474, 1483, 1488, 1516, 1518, 1529, 1688, 1704, 1765, 3034, 3042, 3083, 3096, 3097, 3115, 3139, 3169, 3174, 3179, 3489, 3593
Zero-point energy: 117.5 kcal/mol
Entropy at 298.15 K (vibrations below 60 cm^-1 counted as 60): 446.6 J/(mol K)
Rotational constants (GHz): 1.843, 1.060, 0.770

22
C6H12N2O2
C -2.7689 0.7072 -1.2648
C -1.3440 0.2823 -1.4464
O -0.5564 0.8881 -2.1424
C -0.8965 -0.9500 -0.6715
C -0.4954 -0.4832 0.7232
O -1.3790 -0.1880 1.5173
N 0.8266 -0.3702 1.0086
C 1.2093 0.2204 2.2797
C 1.9197 -0.6128 0.0617
N 2.2564 0.4561 -0.8395
H -2.9401 1.6679 -1.7389
H -3.4231 -0.0464 -1.7057
H -2.9928 0.7448 -0.1987
H -1.7300 -1.6347 -0.5341
H -0.1028 -1.4328 -1.2299
H 1.7657 1.1444 2.1142
H 1.8375 -0.4712 2.8404
H 0.3130 0.4403 2.8474
H 1.6959 -1.5020 -0.5190
H 2.7918 -0.8429 0.6712
H 1.4705 0.6969 -1.4331
H 2.5428 1.2858 -0.3398